One bond to hydrogen stretched or pressed: calculated positions (Å) and forces (meV/Å, ±9); atoms in the order of the SMILES, hydrogens last

| molecule | bond | relaxed length (Å) | length (Å) | force on H, away from its neighbour (meV/Å) | energy above the relaxed shape (meV) |
| --- | --- | --- | --- | --- | --- |
| CS(=O)(=O)[C@@H]1O[C@H]1c1ccc(C(F)(F)F)cc1 | C1–H18 | 1.086 | 1.000 | 3787 | 151 |
| COc1ccc(NC(=O)NCC#N)cc1 | C11–H23 | 1.091 | 1.419 | -4256 | 952 |
| C[C@@H]1C=CCC[C@H]1C1CCC1 | C11–H29 | 1.088 | 1.001 | 3734 | 150 |
| CC(C)c1cccc(Cl)c1 | C3–H15 | 1.090 | 1.199 | -2614 | 157 |
| Cc1ccc(CC(=O)[C@@H](O)P(C)C)cc1 | C9–H23 | 1.098 | 1.208 | -2451 | 150 |
| CC(=O)[C@@H](Br)CCBr | C1–H9 | 1.084 | 0.954 | 6561 | 376 |

# CS(=O)(=O)[C@@H]1O[C@H]1c1ccc(C(F)(F)F)cc1

Positions:
C1 2.008 3.013 3.071
S2 2.047 2.709 1.337
O3 1.549 3.857 0.641
O4 3.322 2.147 1.011
C5 0.819 1.434 1.149
O6 1.100 0.235 1.844
C7 1.189 0.219 0.412
C8 0.165 -0.569 -0.315
C9 0.389 -0.909 -1.647
C10 -0.564 -1.631 -2.354
C11 -1.737 -2.022 -1.721
C12 -2.793 -2.764 -2.485
F13 -2.285 -3.430 -3.526
F14 -3.725 -1.932 -2.970
F15 -3.431 -3.651 -1.714
C16 -1.964 -1.693 -0.388
C17 -1.013 -0.967 0.314
H18 1.105 3.360 3.324
H19 2.770 3.765 3.261
H20 2.245 2.087 3.588
H21 -0.205 1.791 1.165
H22 2.206 0.172 0.043
H23 1.310 -0.612 -2.130
H24 -0.389 -1.898 -3.386
H25 -2.873 -2.014 0.099
H26 -1.168 -0.726 1.355

Forces:
C1 3267 -1251 -882
S2 48 -6 -35
O3 -2 -13 28
O4 4 -9 -21
C5 11 -15 -3
O6 -3 3 0
C7 0 22 23
C8 -19 -18 -16
C9 7 10 32
C10 -3 -1 -15
C11 18 21 6
C12 1 -29 -25
F13 -4 9 15
F14 -6 10 -3
F15 0 -3 2
C16 13 6 0
C17 9 -2 -17
H18 -3423 1311 952
H19 51 -35 -21
H20 52 5 -28
H21 0 -2 0
H22 6 -1 -4
H23 -4 -4 -5
H24 -5 -3 2
H25 -12 -2 7
H26 -5 -1 9

# COc1ccc(NC(=O)NCC#N)cc1

Positions:
C1 -2.783 -0.382 -3.388
O2 -2.736 -1.220 -2.248
C3 -2.028 -0.769 -1.183
C4 -2.012 -1.611 -0.067
C5 -1.302 -1.251 1.064
C6 -0.617 -0.033 1.115
N7 0.089 0.338 2.286
C8 1.443 0.534 2.398
O9 1.973 0.777 3.467
N10 2.149 0.467 1.221
C11 3.589 0.494 1.292
C12 4.149 1.103 0.081
N13 4.585 1.554 -0.889
C14 -0.657 0.810 0.012
C15 -1.344 0.441 -1.144
H16 -3.246 0.577 -3.152
H17 -1.784 -0.215 -3.795
H18 -3.388 -0.907 -4.119
H19 -2.547 -2.547 -0.115
H20 -1.272 -1.913 1.920
H21 -0.369 0.259 3.176
H22 1.716 0.030 0.425
H23 4.158 -0.796 1.453
H24 3.863 1.084 2.163
H25 -0.148 1.762 0.054
H26 -1.348 1.114 -1.987

Forces:
C1 24 1 -23
O2 4 8 20
C3 -19 -45 14
C4 15 16 -1
C5 8 31 -5
C6 -20 -24 -36
N7 49 6 -38
C8 -47 -21 189
O9 -16 0 -44
N10 556 -98 -63
C11 971 -3116 265
C12 -15 -440 203
N13 18 65 -52
C14 -6 -30 20
C15 13 23 9
H16 -3 4 -1
H17 -17 -1 6
H18 1 2 6
H19 -8 -4 -3
H20 -2 -7 -4
H21 -5 9 17
H22 -1 1 -34
H23 -1611 3910 -494
H24 112 -305 64
H25 -1 13 -2
H26 -1 3 -15

# C[C@@H]1C=CCC[C@H]1C1CCC1

Positions:
C1 -1.922 1.677 -1.296
C2 -1.405 0.556 -0.393
C3 -1.890 0.750 1.018
C4 -1.102 1.077 2.046
C5 0.375 1.295 1.911
C6 0.786 1.470 0.452
C7 0.123 0.425 -0.447
C8 0.565 -0.979 -0.082
C9 0.224 -2.137 -1.050
C10 1.614 -2.740 -0.747
C11 2.058 -1.350 -0.242
H12 -1.653 1.489 -2.336
H13 -1.501 2.638 -1.000
H14 -3.008 1.760 -1.235
H15 -1.834 -0.381 -0.763
H16 -2.953 0.624 1.189
H17 -1.538 1.185 3.032
H18 0.670 2.174 2.488
H19 0.911 0.453 2.360
H20 1.871 1.409 0.355
H21 0.493 2.468 0.118
H22 0.443 0.605 -1.480
H23 0.223 -1.238 0.923
H24 -0.653 -2.745 -0.838
H25 0.166 -1.774 -2.078
H26 1.563 -3.459 0.070
H27 2.166 -3.182 -1.572
H28 2.513 -0.766 -1.043
H29 2.646 -1.310 0.567

Forces:
C1 -1 25 13
C2 5 34 24
C3 25 0 1
C4 2 -14 -18
C5 9 31 -2
C6 -26 -16 -8
C7 -2 14 4
C8 2 -30 -64
C9 -25 -42 15
C10 -42 20 -13
C11 -2055 -111 -2907
H12 -3 -1 -6
H13 -7 -20 -10
H14 6 -1 2
H15 -5 -24 -13
H16 -18 0 0
H17 -4 5 7
H18 -3 -11 -1
H19 0 -7 3
H20 9 2 -3
H21 5 -3 3
H22 2 -3 2
H23 -1 3 16
H24 4 10 -10
H25 2 12 -7
H26 -1 12 -2
H27 6 -10 -16
H28 -53 -7 -50
H29 2172 137 3034

# CC(C)c1cccc(Cl)c1

Positions:
C1 0.613 -1.751 1.452
C2 -0.567 -1.024 0.809
C3 -1.396 -0.297 1.866
C4 -0.108 -0.076 -0.274
C5 -0.524 -0.243 -1.593
C6 -0.105 0.632 -2.591
C7 0.739 1.693 -2.290
C8 1.151 1.855 -0.973
Cl9 2.203 3.173 -0.572
C10 0.741 0.990 0.030
H11 1.269 -1.045 1.962
H12 0.261 -2.472 2.189
H13 1.204 -2.280 0.705
H14 -1.205 -1.771 0.330
H15 -0.732 0.519 2.441
H16 -2.245 0.216 1.416
H17 -1.773 -1.003 2.607
H18 -1.183 -1.064 -1.842
H19 -0.437 0.489 -3.610
H20 1.074 2.381 -3.050
H21 1.084 1.155 1.041

Forces:
C1 15 13 -18
C2 97 96 70
C3 1286 1542 1085
C4 -14 0 -28
C5 31 35 -5
C6 -9 -11 19
C7 -1 -20 18
C8 -11 -8 -1
Cl9 10 10 -1
C10 -2 -9 6
H11 -12 -7 -9
H12 -7 -11 14
H13 -7 -3 5
H14 -29 10 15
H15 -1464 -1776 -1240
H16 59 71 49
H17 62 70 52
H18 -11 -16 -1
H19 0 -2 -2
H20 5 14 -14
H21 2 -1 -11

# Cc1ccc(CC(=O)[C@@H](O)P(C)C)cc1

Positions:
C1 0.144 -2.730 3.600
C2 -0.413 -1.751 2.605
C3 -0.935 -2.180 1.388
C4 -1.422 -1.268 0.455
C5 -1.401 0.096 0.721
C6 -1.906 1.094 -0.299
C7 -0.789 2.017 -0.729
O8 -0.396 2.922 -0.018
C9 -0.121 1.798 -2.066
O10 0.854 2.781 -2.281
P11 0.534 0.042 -2.207
C12 1.528 0.295 -3.726
C13 1.862 0.124 -0.947
C14 -0.885 0.533 1.943
C15 -0.400 -0.380 2.869
H16 -0.246 -3.731 3.426
H17 1.231 -2.778 3.528
H18 -0.106 -2.437 4.618
H19 -0.961 -3.238 1.161
H20 -1.807 -1.622 -0.492
H21 -2.686 1.717 0.137
H22 -2.313 0.565 -1.160
H23 -0.982 1.871 -2.910
H24 0.839 3.328 -1.479
H25 2.190 1.155 -3.631
H26 0.864 0.443 -4.578
H27 2.115 -0.604 -3.909
H28 1.433 0.051 0.052
H29 2.437 1.046 -1.036
H30 2.527 -0.727 -1.092
H31 -0.857 1.593 2.160
H32 -0.008 -0.023 3.813

Forces:
C1 -12 4 -15
C2 9 -35 -8
C3 -5 33 5
C4 2 -11 1
C5 5 24 25
C6 12 -36 -10
C7 -78 45 -77
O8 5 -23 -21
C9 -1460 194 -1574
O10 -109 -93 13
P11 -51 37 -91
C12 -11 14 7
C13 -16 24 33
C14 -7 5 -1
C15 -10 25 -15
H16 5 3 -1
H17 -1 -3 5
H18 3 1 11
H19 2 -14 0
H20 0 -2 -2
H21 -5 6 -2
H22 8 15 9
H23 1713 -151 1747
H24 -29 -9 -26
H25 -9 -7 -3
H26 -2 1 3
H27 18 -18 0
H28 6 3 -7
H29 9 6 -2
H30 4 -16 -8
H31 2 -16 0
H32 5 -3 1

# CC(=O)[C@@H](Br)CCBr

Positions:
C1 0.284 -0.069 -2.376
C2 0.705 -0.021 -0.935
O3 1.666 0.604 -0.549
C4 -0.171 -0.778 0.057
Br5 0.317 -2.663 -0.135
C6 0.016 -0.351 1.496
C7 -0.354 1.099 1.741
Br8 -2.212 1.471 1.270
H9 0.975 0.290 -2.927
H10 0.044 -1.087 -2.675
H11 -0.621 0.531 -2.489
H12 -1.213 -0.734 -0.247
H13 1.068 -0.469 1.765
H14 -0.576 -1.002 2.137
H15 0.244 1.781 1.148
H16 -0.269 1.350 2.793

Forces:
C1 -4540 -2361 3635
C2 -138 -85 57
O3 18 10 -31
C4 31 18 17
Br5 -1 5 2
C6 -2 -18 12
C7 -5 -5 23
Br8 -3 -3 1
H9 4752 2461 -3796
H10 -57 -4 62
H11 -57 -38 56
H12 -4 0 -10
H13 -9 2 -1
H14 12 17 -5
H15 6 2 -2
H16 0 -2 -18